# Computed vibrations of Cn1c(S(C)(=O)=O)nc(CCc2nnncc2Br)c1O, C10H12BrN5O3S (gas phase, harmonic)

Frequencies (harmonic, cm-1): 14, 16, 30, 64, 89, 97, 106, 111, 141, 152, 168, 181, 211, 240, 252, 280, 291, 302, 315, 322, 332, 370, 406, 434, 486, 511, 521, 550, 572, 586, 610, 644, 689, 716, 725, 758, 772, 784, 818, 837, 925, 954, 970, 978, 987, 1000, 1037, 1057, 1089, 1150, 1155, 1161, 1165, 1191, 1240, 1256, 1270, 1301, 1331, 1336, 1354, 1361, 1379, 1383, 1420, 1441, 1449, 1456, 1461, 1465, 1482, 1491, 1504, 1520, 1536, 1557, 1578, 1649, 3031, 3057, 3069, 3070, 3074, 3108, 3153, 3174, 3175, 3195, 3209, 3568
Zero-point energy: 612.7 kJ/mol
Entropy at 298.15 K (vibrations below 60 cm^-1 counted as 60): 606.5 J/(mol K)
Rotational constants (GHz): 0.437, 0.127, 0.111